Electron affinities of radicals, computed (gas phase, 298.15 K, from a machine-learned potential, ±2 kJ/mol)

radical	anion	electron affinity (kJ/mol)
[NH]Cc1cccc(Cc2ccccc2)c1Cl	[NH-]Cc1cccc(Cc2ccccc2)c1Cl	119
[NH]c1ccc2cc(C(N)=O)oc2c1	[NH-]c1ccc2cc(C(N)=O)oc2c1	206
COC1=N[N]C(c2ccc(OC)cc2)=C1	COc1ccc(-c2cc(OC)n[n-]2)cc1	250
CC(C)(C)N1CCN(C([NH])=O)CC1	CC(C)(C)N1CCN(C([NH-])=O)CC1	255
C[N]c1cnc2c(c1)SC([N+](=O)[O-])CC2(C)C(=O)Nc1nccs1	C[N-]c1cnc2c(c1)SC([N+](=O)[O-])CC2(C)C(=O)Nc1nccs1	261
[NH]C(=O)c1cc2ccc(N)cc2o1	[NH-]C(=O)c1cc2ccc(N)cc2o1	298
C=CCC([O])(C#N)C[Si](C)(C)C	C=CCC([O-])(C#N)C[Si](C)(C)C	308
CNc1cnc2c(c1)SC([N+](=O)[O-])CC2(C)C(=O)[N]c1nccs1	CNc1cnc2c(c1)SC([N+](=O)[O-])CC2(C)C(=O)[N-]c1nccs1	327